**Computed bond strengths (gas phase, 298.15 K, from a machine-learned potential, ±2 kJ/mol)**

C=CCC(CBr)=NC:

bond  radicals formed          bond dissociation enthalpy (kJ/mol)
C-Br  [CH2]C(CC=C)=NC + [Br]   252.1
C-N   C=CCC(=[N])CBr + [CH3]   306.6
C-C   [CH2]C=C + CN=[C]CBr     312.1
C-H   C=C[CH]C(CBr)=NC + [H]   355.0
C-H   [CH2]N=C(CBr)CC=C + [H]  362.2
C-C   C=CC[C]=NC + [CH2]Br     364.8
C-H   C=CCC([CH]Br)=NC + [H]   374.3
C-C   [CH]=C + [CH2]C(CBr)=NC  379.5
C-H   C=[C]CC(CBr)=NC + [H]    450.4
C-H   [CH]=CCC(CBr)=NC + [H]   468.0

N#CCC(=O)CC(O)c1ccco1:

bond  radicals formed                 bond dissociation enthalpy (kJ/mol)
C-C   [CH2]C(=O)CC#N + O[CH]c1ccco1   281.4
C-C   [CH2]C#N + O=[C]CC(O)c1ccco1    314.9
C-O   N#CCC(=O)C[CH]c1ccco1 + [OH]    337.3
C-H   N#CCC(=O)C[C](O)c1ccco1 + [H]   340.8
C-C   N#CC[C]=O + [CH2]C(O)c1ccco1    371.4
C-H   N#C[CH]C(=O)CC(O)c1ccco1 + [H]  373.9
C-H   N#CCC(=O)[CH]C(O)c1ccco1 + [H]  393.9
C-C   N#CCC(=O)C[CH]O + [c]1ccco1     448.5
O-H   N#CCC(=O)CC([O])c1ccco1 + [H]   456.8
C-C   [C]#N + [CH2]C(=O)CC(O)c1ccco1  466.5
C-H   N#CCC(=O)CC(O)c1c[c]co1 + [H]   501.9
C-H   N#CCC(=O)CC(O)c1cc[c]o1 + [H]   502.0
C-H   N#CCC(=O)CC(O)c1[c]cco1 + [H]   505.4

CN(C)CCc1cccc(F)c1:

bond  radicals formed                bond dissociation enthalpy (kJ/mol)
C-C   [CH2]N(C)C + [CH2]c1cccc(F)c1  289.0
C-N   [CH3] + C[N]CCc1cccc(F)c1      325.4
C-N   C[N]C + [CH2]Cc1cccc(F)c1      333.2
C-H   CN(C)C[CH]c1cccc(F)c1 + [H]    368.3
C-H   [CH2]N(C)CCc1cccc(F)c1 + [H]   384.6
C-H   CN(C)[CH]Cc1cccc(F)c1 + [H]    386.9
C-C   [CH2]CN(C)C + Fc1c[c]ccc1      430.1
C-H   CN(C)CCc1c[c]cc(F)c1 + [H]     472.2
C-H   CN(C)CCc1[c]ccc(F)c1 + [H]     475.2
C-H   CN(C)CCc1[c]c(F)ccc1 + [H]     481.6
C-H   CN(C)CCc1cc[c]c(F)c1 + [H]     483.0
C-F   CN(C)CCc1c[c]ccc1 + [F]        529.5

COC(=O)C1CC(CO)CCC1=O:

bond  radicals formed                    bond dissociation enthalpy (kJ/mol)
C-C   CO[C]=O + O=C1[CH]CC(CO)CC1        350.1
C-C   COC(=O)C1C[CH]CCC1=O + [CH2]O      360.9
C-O   [CH3] + [O]C(=O)C1CC(CO)CCC1=O     371.8
C-H   COC(=O)C1CC(CO)C[CH]C1=O + [H]     384.2
C-H   COC(=O)[C]1CC(CO)CCC1=O + [H]      384.7
C-O   [CH2]C1CCC(=O)C(C(=O)OC)C1 + [OH]  396.7
C-H   COC(=O)C1CC([CH]O)CCC1=O + [H]     399.1
C-H   COC(=O)C1C[C](CO)CCC1=O + [H]      401.0
C-H   COC(=O)C1[CH]C(CO)CCC1=O + [H]     415.3
C-H   COC(=O)C1CC(CO)[CH]CC1=O + [H]     415.6
C-H   [CH2]OC(=O)C1CC(CO)CCC1=O + [H]    417.4
C-O   C[O] + O=[C]C1CC(CO)CCC1=O         424.9
O-H   COC(=O)C1CC(C[O])CCC1=O + [H]      439.2

Fc1csc(-c2ccccc2)n1:

bond  radicals formed              bond dissociation enthalpy (kJ/mol)
C-H   Fc1csc(-c2[c]cccc2)n1 + [H]  470.6
C-H   Fc1csc(-c2c[c]ccc2)n1 + [H]  473.2
C-H   Fc1csc(-c2cc[c]cc2)n1 + [H]  473.3
C-H   Fc1[c]sc(-c2ccccc2)n1 + [H]  505.1
C-C   Fc1cs[c]n1 + [c]1ccccc1      506.2
C-F   [F] + [c]1csc(-c2ccccc2)n1   532.6

CSCNC(=O)OCc1ccccc1:

bond  radicals formed                bond dissociation enthalpy (kJ/mol)
C-S   C[S] + [CH2]NC(=O)OCc1ccccc1   287.5
C-S   [CH3] + O=C(NC[S])OCc1ccccc1   317.2
C-O   CSCNC([O])=O + [CH2]c1ccccc1   325.8
C-H   CSCNC(=O)O[CH]c1ccccc1 + [H]   363.9
C-N   [CH2]SC + [NH]C(=O)OCc1ccccc1  378.3
C-H   CS[CH]NC(=O)OCc1ccccc1 + [H]   388.5
C-H   [CH2]SCNC(=O)OCc1ccccc1 + [H]  397.2
C-O   CSCN[C]=O + [O]Cc1ccccc1       420.2
C-N   CSC[NH] + O=[C]OCc1ccccc1      429.1
C-C   [CH2]OC(=O)NCSC + [c]1ccccc1   429.6
N-H   CSC[N]C(=O)OCc1ccccc1 + [H]    449.3
C-H   CSCNC(=O)OCc1c[c]ccc1 + [H]    471.6
C-H   CSCNC(=O)OCc1cc[c]cc1 + [H]    471.9
C-H   CSCNC(=O)OCc1[c]cccc1 + [H]    471.9

CC(=O)OC1CCCC(S)N1:

bond  radicals formed               bond dissociation enthalpy (kJ/mol)
C-S   CC(=O)OC1CCC[CH]N1 + [SH]     287.0
S-H   CC(=O)OC1CCCC([S])N1 + [H]    362.0
C-O   CC([O])=O + SC1CCC[CH]N1      369.2
C-H   CC(=O)OC1CCC[C](S)N1 + [H]    379.5
C-C   [CH3] + O=[C]OC1CCCC(S)N1     392.6
C-H   CC(=O)O[C]1CCCC(S)N1 + [H]    411.1
C-H   CC(=O)OC1CC[CH]C(S)N1 + [H]   411.2
C-H   [CH2]C(=O)OC1CCCC(S)N1 + [H]  413.6
N-H   CC(=O)OC1CCCC(S)[N]1 + [H]    417.6
C-H   CC(=O)OC1C[CH]CC(S)N1 + [H]   417.9
C-O   C[C]=O + [O]C1CCCC(S)N1       422.2
C-H   CC(=O)OC1[CH]CCC(S)N1 + [H]   424.8

NC1COC(O)C1:

bond  radicals formed       bond dissociation enthalpy (kJ/mol)
C-N   [NH2] + OC1C[CH]CO1   361.1
C-H   NC1[CH]OC(O)C1 + [H]  393.1
C-H   N[C]1COC(O)C1 + [H]   393.7
C-H   NC1CO[C](O)C1 + [H]   407.3
C-O   NC1C[CH]OC1 + [OH]    417.4
C-H   NC1[CH]C(O)OC1 + [H]  425.4
N-H   [NH]C1COC(O)C1 + [H]  425.8
O-H   NC1COC([O])C1 + [H]   448.9